**Tautomeric equilibria, computed (isolated molecules, 298.15 K, ±0.7 kcal/mol)**

{"tautomer_a": "COC(=O)c1cc2cccc(CO)c2[nH]1", "tautomer_b": "COC(=O)C1C=c2cccc(CO)c2=N1", "delta_h_a_to_b_kcal_per_mol": 33.3, "delta_g_a_to_b_kcal_per_mol": 33.4, "b_at_equilibrium": "<1"}
{"tautomer_a": "COC(=O)c1cc2cccc(CO)c2[nH]1", "tautomer_b": "COC(O)=C1C=c2cccc(CO)c2=N1", "delta_h_a_to_b_kcal_per_mol": 32.0, "delta_g_a_to_b_kcal_per_mol": 32.4, "b_at_equilibrium": "<1"}
{"tautomer_a": "COC(=O)c1cc2cccc(Cl)c2[nH]1", "tautomer_b": "COC(=O)C1C=c2cccc(Cl)c2=N1", "delta_h_a_to_b_kcal_per_mol": 36.9, "delta_g_a_to_b_kcal_per_mol": 36.7, "b_at_equilibrium": "<1"}
{"tautomer_a": "COC(=O)c1cc2cccc(Cl)c2[nH]1", "tautomer_b": "COC(O)=C1C=c2cccc(Cl)c2=N1", "delta_h_a_to_b_kcal_per_mol": 32.4, "delta_g_a_to_b_kcal_per_mol": 32.8, "b_at_equilibrium": "<1"}
{"tautomer_a": "COC(=O)c1cc2cccc(F)c2[nH]1", "tautomer_b": "COC(O)=C1C=c2cccc(F)c2=N1", "delta_h_a_to_b_kcal_per_mol": 32.0, "delta_g_a_to_b_kcal_per_mol": 32.4, "b_at_equilibrium": "<1"}
{"tautomer_a": "COC(=O)c1cc2cccc(F)c2[nH]1", "tautomer_b": "COC(=O)C1C=c2cccc(F)c2=N1", "delta_h_a_to_b_kcal_per_mol": 36.2, "delta_g_a_to_b_kcal_per_mol": 36.0, "b_at_equilibrium": "<1"}
{"tautomer_a": "COC(=O)c1cc2cccc([N+](=O)[O-])c2[nH]1", "tautomer_b": "COC(O)=C1C=c2cccc([N+](=O)[O-])c2=N1", "delta_h_a_to_b_kcal_per_mol": 35.7, "delta_g_a_to_b_kcal_per_mol": 35.8, "b_at_equilibrium": "<1"}
{"tautomer_a": "COC(=O)c1cc2cccc([N+](=O)[O-])c2[nH]1", "tautomer_b": "COC(=O)C1C=c2cccc([N+](=O)[O-])c2=N1", "delta_h_a_to_b_kcal_per_mol": 43.4, "delta_g_a_to_b_kcal_per_mol": 42.8, "b_at_equilibrium": "<1"}
{"tautomer_a": "COC(=O)c1cc2cccc([N+](=O)[O-])c2[nH]1", "tautomer_b": "COC(=O)C1=CC2=CC=CC([N+](=O)[O-])C2=N1", "delta_h_a_to_b_kcal_per_mol": 46.2, "delta_g_a_to_b_kcal_per_mol": 45.2, "b_at_equilibrium": "<1"}
{"tautomer_a": "COC(=O)c1cc2ccccc2[nH]1", "tautomer_b": "COC(=O)C1C=c2ccccc2=N1", "delta_h_a_to_b_kcal_per_mol": 35.1, "delta_g_a_to_b_kcal_per_mol": 34.8, "b_at_equilibrium": "<1"}
{"tautomer_a": "COC(=O)c1cc2ccccc2[nH]1", "tautomer_b": "COC(O)=C1C=c2ccccc2=N1", "delta_h_a_to_b_kcal_per_mol": 32.3, "delta_g_a_to_b_kcal_per_mol": 32.6, "b_at_equilibrium": "<1"}
{"tautomer_a": "COC(=O)c1cccc2cc(C#N)[nH]c12", "tautomer_b": "COC(=O)C1C=CC=C2C=C(C#N)N=C21", "delta_h_a_to_b_kcal_per_mol": 43.4, "delta_g_a_to_b_kcal_per_mol": 42.5, "b_at_equilibrium": "<1"}
{"tautomer_a": "COC(=O)c1cccc2cc(C(C)=O)[nH]c12", "tautomer_b": "COC(=O)C1C=CC=C2C=C(C(C)=O)N=C21", "delta_h_a_to_b_kcal_per_mol": 45.6, "delta_g_a_to_b_kcal_per_mol": 44.9, "b_at_equilibrium": "<1"}
{"tautomer_a": "COC(=O)c1cccc2cc(C(C)=O)[nH]c12", "tautomer_b": "C=C(O)C1C=c2cccc(C(=O)OC)c2=N1", "delta_h_a_to_b_kcal_per_mol": 51.8, "delta_g_a_to_b_kcal_per_mol": 52.2, "b_at_equilibrium": "<1"}
{"tautomer_a": "COC(=O)c1cccc2cc(C(C)=O)[nH]c12", "tautomer_b": "COC(=O)c1cccc2c1=NC(=C(C)O)C=2", "delta_h_a_to_b_kcal_per_mol": 28.6, "delta_g_a_to_b_kcal_per_mol": 29.0, "b_at_equilibrium": "<1"}
{"tautomer_a": "COC(=O)c1cccc2cc(C(C)C)[nH]c12", "tautomer_b": "COC(=O)C1C=CC=C2C=C(C(C)C)N=C21", "delta_h_a_to_b_kcal_per_mol": 42.6, "delta_g_a_to_b_kcal_per_mol": 41.8, "b_at_equilibrium": "<1"}